**Conformers (computed, isolated molecules, atoms numbered as in the SMILES, hydrogens last, from a machine-learned potential, ±0.1 kcal/mol)**

C#CCCOCB(O)O

{"conformer": "1", "shape": "C2-C3-C4-O5 -179°; C3-C4-O5-C6 -179°; C4-O5-C6-B7 -177°; O5-C6-B7-O8 -178°; C6-B7-O8-H17 -180°; hydrogen bond O9-H···O5 2.16 Å", "energy_above_the_lowest_kcal_per_mol": 0.00}
{"conformer": "2", "shape": "C2-C3-C4-O5 65°; C3-C4-O5-C6 -179°; C4-O5-C6-B7 175°; O5-C6-B7-O8 176°; C6-B7-O8-H17 179°; hydrogen bond O9-H···O5 2.15 Å", "energy_above_the_lowest_kcal_per_mol": 0.39}
{"conformer": "3", "shape": "C2-C3-C4-O5 57°; C3-C4-O5-C6 69°; C4-O5-C6-B7 176°; O5-C6-B7-O8 -178°; C6-B7-O8-H17 -179°; hydrogen bond O9-H···O5 2.13 Å", "energy_above_the_lowest_kcal_per_mol": 1.35}

C#Cc1ccc2ccc(CN)cc2n1

{"conformer": "1", "shape": "C8-C9-C10-N11 51°; C9-C10-N11-H22 67°", "energy_above_the_lowest_kcal_per_mol": 0.00}
{"conformer": "2", "shape": "C8-C9-C10-N11 74°; C9-C10-N11-H22 -59°", "energy_above_the_lowest_kcal_per_mol": 0.42}
{"conformer": "3", "shape": "C8-C9-C10-N11 -167°; C9-C10-N11-H22 -173°", "energy_above_the_lowest_kcal_per_mol": 0.67}
{"conformer": "4", "shape": "C8-C9-C10-N11 2°; C9-C10-N11-H22 -60°", "energy_above_the_lowest_kcal_per_mol": 1.64}

CC(=O)Oc1cccnc1-c1ccccc1

{"conformer": "1", "shape": "C1-C2-O4-C5 173°; C2-O4-C5-C6 108°; N9-C10-C11-C12 138°", "energy_above_the_lowest_kcal_per_mol": 0.00}
{"conformer": "2", "shape": "C1-C2-O4-C5 177°; C2-O4-C5-C6 74°; N9-C10-C11-C12 45°", "energy_above_the_lowest_kcal_per_mol": 0.73}
{"conformer": "3", "shape": "C1-C2-O4-C5 -8°; C2-O4-C5-C6 109°; N9-C10-C11-C12 -33°", "energy_above_the_lowest_kcal_per_mol": 3.30}
{"conformer": "4", "shape": "C1-C2-O4-C5 5°; C2-O4-C5-C6 77°; N9-C10-C11-C12 -146°", "energy_above_the_lowest_kcal_per_mol": 5.98}

C=C[C@@H](O/C=C/N(C)C)c1ccc(OC)cc1

{"conformer": "1", "shape": "C1-C2-C3-O4 0°; C2-C3-O4-C5 -167°; C3-O4-C5-C6 -1°; C5-C6-N7-C8 135°; C2-C3-C10-C11 97°", "energy_above_the_lowest_kcal_per_mol": 0.00}
{"conformer": "2", "shape": "C1-C2-C3-O4 125°; C2-C3-O4-C5 -169°; C3-O4-C5-C6 1°; C5-C6-N7-C8 135°; C2-C3-C10-C11 -87°", "energy_above_the_lowest_kcal_per_mol": 0.12}
{"conformer": "3", "shape": "C1-C2-C3-O4 -133°; C2-C3-O4-C5 -168°; C3-O4-C5-C6 136°; C5-C6-N7-C8 -137°; C2-C3-C10-C11 101°", "energy_above_the_lowest_kcal_per_mol": 0.28}
{"conformer": "4", "shape": "C1-C2-C3-O4 124°; C2-C3-O4-C5 -169°; C3-O4-C5-C6 144°; C5-C6-N7-C8 141°; C2-C3-C10-C11 88°", "energy_above_the_lowest_kcal_per_mol": 0.46}
{"conformer": "5", "shape": "C1-C2-C3-O4 123°; C2-C3-O4-C5 -174°; C3-O4-C5-C6 -145°; C5-C6-N7-C8 -140°; C2-C3-C10-C11 100°", "energy_above_the_lowest_kcal_per_mol": 0.57}

C=C[C@@H](O/C=C\N(C)C)c1ccc(OC)cc1

{"conformer": "1", "shape": "C1-C2-C3-O4 0°; C2-C3-O4-C5 -164°; C3-O4-C5-C6 -141°; C5-C6-N7-C8 23°; C2-C3-C10-C11 134°", "energy_above_the_lowest_kcal_per_mol": 0.00}
{"conformer": "2", "shape": "C1-C2-C3-O4 -4°; C2-C3-O4-C5 -174°; C3-O4-C5-C6 145°; C5-C6-N7-C8 -21°; C2-C3-C10-C11 114°", "energy_above_the_lowest_kcal_per_mol": 0.22}
{"conformer": "3", "shape": "C1-C2-C3-O4 123°; C2-C3-O4-C5 -173°; C3-O4-C5-C6 -165°; C5-C6-N7-C8 22°; C2-C3-C10-C11 95°", "energy_above_the_lowest_kcal_per_mol": 0.67}
{"conformer": "4", "shape": "C1-C2-C3-O4 -1°; C2-C3-O4-C5 -169°; C3-O4-C5-C6 60°; C5-C6-N7-C8 -179°; C2-C3-C10-C11 -54°", "energy_above_the_lowest_kcal_per_mol": 0.87}
{"conformer": "5", "shape": "C1-C2-C3-O4 123°; C2-C3-O4-C5 -174°; C3-O4-C5-C6 60°; C5-C6-N7-C8 -179°; C2-C3-C10-C11 -67°", "energy_above_the_lowest_kcal_per_mol": 1.47}

CC(=O)CNC(=O)CC#N

{"conformer": "1", "shape": "C1-C2-C4-N5 -176°; C2-C4-N5-C6 178°; C4-N5-C6-O7 0°; N5-C6-C8-C9 0°", "energy_above_the_lowest_kcal_per_mol": 0.00}
{"conformer": "2", "shape": "C1-C2-C4-N5 -168°; C2-C4-N5-C6 72°; C4-N5-C6-O7 12°; N5-C6-C8-C9 0°", "energy_above_the_lowest_kcal_per_mol": 0.83}
{"conformer": "3", "shape": "C1-C2-C4-N5 -30°; C2-C4-N5-C6 93°; C4-N5-C6-O7 -3°; N5-C6-C8-C9 4°", "energy_above_the_lowest_kcal_per_mol": 1.94}